Calculated isomers (gas phase, 298.15 K):

C3H4Br2 (±1 kJ/mol)

isomer: relative enthalpy (kJ/mol)
C/C(Br)=C\Br: 0
Br/C=C\CBr: 7

C4H5NO5 (±0.8 kJ/mol)

O=C(O)C/C(=N\O)C(=O)O: 0
O=C(O)C/C(=N/O)C(=O)O: 8

C12H15BrN2O (±1.1 kJ/mol)

O=C(/C=C/[C@H]1N[C@@H]1C#CBr)NC1CCCC1: 0
O=C(/C=C/[C@H]1N[C@H]1C#CBr)NC1CCCC1: 4
O=C(/C=C\[C@H]1N[C@@H]1C#CBr)NC1CCCC1: 5
O=C(/C=C\[C@H]1N[C@H]1C#CBr)NC1CCCC1: 7

C11H21NSi (±1 kJ/mol)

C=C[C@H](N/C=C/[Si](C)(C)C)C(=C)C: 0
C=C[C@H](N/C=C\[Si](C)(C)C)C(=C)C: 9

C4H10N2O2S (±1.7 kJ/mol)

CS[C@H](N)C(=O)OCN: 0
C[S@](=O)CNC(=O)CN: 49

C6H12O3S (±0.8 kJ/mol)

C[S@](=O)C/C(O)=C/CCO: 0
C[S@](=O)C/C(O)=C\CCO: 2

C12H15F2N3O (±1.2 kJ/mol)

FC(F)c1nc(/N=C/[C@H]2C[C@@H]3CCCC[C@@H]32)no1: 0
FC(F)c1nc(/N=C/[C@H]2C[C@H]3CCCC[C@H]32)no1: 2
FC(F)c1nc(/N=C\[C@H]2C[C@H]3CCCC[C@H]32)no1: 13
FC(F)c1nc(/N=C/[C@H]2C[C@@H]3CCCC[C@H]32)no1: 25

C11H15F2N5O2 (±1.3 kJ/mol)

CN(C#N)[C@H](c1nnno1)[C@@H]1CCCCO[C@@H]1C(F)F: 0
CN(C#N)[C@H](c1nnno1)[C@@H]1CCCCO[C@H]1C(F)F: 0
CN(C#N)[C@H](c1nnno1)[C@H]1CCCCO[C@@H]1C(F)F: 3
CN(C#N)[C@H](c1nnno1)[C@H]1CCCCO[C@H]1C(F)F: 4